# Molecules in contact (computed, gas phase, best geometry found, against the relaxed molecules far apart, from a machine-learned potential, ±0.4 kJ/mol)

pair                                         interaction energy (kJ/mol)
CN(C)/C=C/P with N (ammonia)                 -16
C[C@@H](N)P(C)C with CSC (dimethyl sulfide)  -18
O=C(O)CBr with CC(N)=O (acetamide)           -74

20
CN(C)/C=C/P and N, interaction energy -16 kJ/mol
C 0.5757 -1.7904 1.0152
N 0.5471 -1.0720 -0.2452
C 1.7828 -0.4196 -0.6074
C -0.6282 -0.4713 -0.6059
C -0.7832 0.6251 -1.3810
P -2.3839 1.3359 -1.8291
H 0.7646 -1.1171 1.8561
H 1.3549 -2.5503 0.9804
H -0.3808 -2.2862 1.1674
H 2.6122 -1.0816 -0.3697
H 1.7956 -0.2191 -1.6771
H 1.9200 0.5233 -0.0658
H -1.5064 -0.9760 -0.2173
H 0.0869 1.1609 -1.7386
H -2.7028 0.5680 -2.9767
H -3.1861 0.5443 -0.9756
N 0.2027 1.5788 1.9622
H -0.2390 1.5521 1.0497
H -0.5434 1.6432 2.6428
H 0.7111 2.4519 2.0155

17
O=C(O)CBr and CC(N)=O, interaction energy -74 kJ/mol
O 1.7023 -0.6144 -0.0966
C 1.6098 -0.2749 -1.2551
O 0.5564 0.2917 -1.8049
C 2.6984 -0.4343 -2.2920
Br 4.2635 -1.3201 -1.6208
H -0.1777 0.4065 -1.1318
H 2.9952 0.5465 -2.6499
H 2.3172 -1.0106 -3.1286
C -2.8043 0.5891 1.7785
C -1.5342 0.3269 1.0188
N -0.5201 -0.2363 1.6846
O -1.4538 0.6352 -0.1732
H -2.9719 1.6634 1.8062
H -3.6294 0.1389 1.2328
H -2.7809 0.2009 2.7935
H -0.6170 -0.4825 2.6498
H 0.3464 -0.4262 1.1886